# Reaction energies (calculated, gas phase, 298.15 K, ±0.03 eV)

reaction: ΔH (eV) | Gibbs energy of reaction (eV)
CC(C)C(O)C(c1ccc(C#N)cc1)C1CC1 -> CC(C)C=C(c1ccc(C#N)cc1)C1CC1 + O: 0.343 | -0.177
C#N + CC(=O)c1cc(C)[nH]n1 -> CC(=O)c1cc(C#N)[nH]n1 + C: -0.165 | -0.120
Cc1ccccc1N + O=CO -> Nc1ccccc1C(=O)O + C: -0.569 | -0.470
CCC(=O)Cl + COC=O -> COC(=O)CC(=O)Cl + C: -0.198 | -0.114
CCOC(C#N)C(=O)O + CONc1snnc1N -> CCOC(C#N)C(=O)Nc1nnsc1NOC + O: -0.454 | -0.316
CC(=O)Oc1cc([N+](=O)[O-])cc(P(C)(C)=O)c1 + O -> CC(=O)Oc1cccc(P(C)(C)=O)c1 + O[N+](=O)[O-]: 1.263 | 1.196
CN=C(C)c1snnc1Br + O -> CC(=O)c1snnc1Br + CN: 0.098 | 0.053
CC(C)c1c(S(C)(=O)=O)coc1[N+](=O)[O-] + O -> CC(C)c1cocc1S(C)(=O)=O + O[N+](=O)[O-]: 0.964 | 0.896